**Calculated conformers (gas phase, atoms numbered as in the SMILES, hydrogens last, ±0.1 kcal/mol)**

ONC1(NCc2ncnc3cnccc23)CCC1

conformer	shape	energy above the lowest (kcal/mol)
1	H19-O1-N2-C3 -126°; O1-N2-C3-N4 -50°; N2-C3-N4-C5 -43°; C3-N4-C5-C6 -62°; N4-C5-C6-N7 111°	0.00
2	H19-O1-N2-C3 125°; O1-N2-C3-N4 170°; N2-C3-N4-C5 76°; C3-N4-C5-C6 100°; N4-C5-C6-N7 8°	1.93
3	H19-O1-N2-C3 -125°; O1-N2-C3-N4 71°; N2-C3-N4-C5 54°; C3-N4-C5-C6 178°; N4-C5-C6-N7 110°	2.22
4	H19-O1-N2-C3 106°; O1-N2-C3-N4 -89°; N2-C3-N4-C5 56°; C3-N4-C5-C6 -94°; N4-C5-C6-N7 106°; hydrogen bond O1-H···N7 1.89 Å	2.43
5	H19-O1-N2-C3 -124°; O1-N2-C3-N4 -72°; N2-C3-N4-C5 72°; C3-N4-C5-C6 69°; N4-C5-C6-N7 52°	2.54

ON[C@@]1(O[C@@H](C(F)F)[C@@]23CCCC[C@@H]2C3)CS[C@@H](Br)C1

conformer	shape	energy above the lowest (kcal/mol)
1	H21-O1-N2-C3 98°; O1-N2-C3-O4 -74°; N2-C3-O4-C5 -55°; C3-O4-C5-C6 128°; O4-C5-C6-F7 53°	0.00
2	H21-O1-N2-C3 113°; O1-N2-C3-O4 78°; N2-C3-O4-C5 -66°; C3-O4-C5-C6 120°; O4-C5-C6-F7 -64°	2.32
3	H21-O1-N2-C3 -125°; O1-N2-C3-O4 -53°; N2-C3-O4-C5 -61°; C3-O4-C5-C6 110°; O4-C5-C6-F7 -163°	2.74
4	H21-O1-N2-C3 -119°; O1-N2-C3-O4 -80°; N2-C3-O4-C5 57°; C3-O4-C5-C6 121°; O4-C5-C6-F7 177°	2.93
5	H21-O1-N2-C3 110°; O1-N2-C3-O4 -78°; N2-C3-O4-C5 75°; C3-O4-C5-C6 124°; O4-C5-C6-F7 67°	4.00

ON[C@@]1(O[C@@H](C(F)F)[C@@]23CCCC[C@@H]2C3)CS[C@H](Br)C1

conformer	shape	energy above the lowest (kcal/mol)
1	H21-O1-N2-C3 -103°; O1-N2-C3-O4 75°; N2-C3-O4-C5 52°; C3-O4-C5-C6 121°; O4-C5-C6-F7 52°	0.00
2	H21-O1-N2-C3 -114°; O1-N2-C3-O4 86°; N2-C3-O4-C5 -74°; C3-O4-C5-C6 118°; O4-C5-C6-F7 -71°	1.87
3	H21-O1-N2-C3 -109°; O1-N2-C3-O4 81°; N2-C3-O4-C5 179°; C3-O4-C5-C6 116°; O4-C5-C6-F7 -67°	4.56
4	H21-O1-N2-C3 -131°; O1-N2-C3-O4 -165°; N2-C3-O4-C5 -78°; C3-O4-C5-C6 59°; O4-C5-C6-F7 -179°	4.83
5	H21-O1-N2-C3 -115°; O1-N2-C3-O4 87°; N2-C3-O4-C5 -74°; C3-O4-C5-C6 117°; O4-C5-C6-F7 169°	4.94

ON[C@@]1(O[C@@H](C(F)F)[C@]23CCCC[C@@H]2C3)CS[C@@H](Br)C1

conformer	shape	energy above the lowest (kcal/mol)
1	H21-O1-N2-C3 122°; O1-N2-C3-O4 54°; N2-C3-O4-C5 27°; C3-O4-C5-C6 71°; O4-C5-C6-F7 -76°	0.00
2	H21-O1-N2-C3 -129°; O1-N2-C3-O4 -46°; N2-C3-O4-C5 -77°; C3-O4-C5-C6 77°; O4-C5-C6-F7 -88°	2.39
3	H21-O1-N2-C3 -123°; O1-N2-C3-O4 -74°; N2-C3-O4-C5 55°; C3-O4-C5-C6 97°; O4-C5-C6-F7 159°	2.66
4	H21-O1-N2-C3 -102°; O1-N2-C3-O4 66°; N2-C3-O4-C5 123°; C3-O4-C5-C6 93°; O4-C5-C6-F7 -70°	2.91
5	H21-O1-N2-C3 114°; O1-N2-C3-O4 67°; N2-C3-O4-C5 -117°; C3-O4-C5-C6 78°; O4-C5-C6-F7 -91°	3.79

ON[C@@]1(OC(F)(F)F)CCCCS1

conformer	shape	energy above the lowest (kcal/mol)
1	H14-O1-N2-C3 -125°; O1-N2-C3-O4 -64°; N2-C3-O4-C5 156°; C3-O4-C5-F6 170°; N2 on C3 axial; O4 on C3 equatorial	0.00
2	H14-O1-N2-C3 111°; O1-N2-C3-O4 -75°; N2-C3-O4-C5 -37°; C3-O4-C5-F6 77°; N2 on C3 equatorial; O4 on C3 axial	0.24
3	H14-O1-N2-C3 56°; O1-N2-C3-O4 -55°; N2-C3-O4-C5 -70°; C3-O4-C5-F6 -73°; N2 on C3 axial; O4 on C3 equatorial	0.37
4	H14-O1-N2-C3 117°; O1-N2-C3-O4 48°; N2-C3-O4-C5 66°; C3-O4-C5-F6 -166°; N2 on C3 equatorial; O4 on C3 axial	1.74
5	H14-O1-N2-C3 102°; O1-N2-C3-O4 50°; N2-C3-O4-C5 156°; C3-O4-C5-F6 168°; N2 on C3 axial; O4 on C3 equatorial	2.90

ON[C@@]1(S)CCCCOC1

conformer	shape	energy above the lowest (kcal/mol)
1	H11-O1-N2-C3 -121°; O1-N2-C3-S4 -62°; N2-C3-S4-H13 49°	0.00
2	H11-O1-N2-C3 124°; O1-N2-C3-S4 167°; N2-C3-S4-H13 48°	0.35
3	H11-O1-N2-C3 122°; O1-N2-C3-S4 -78°; N2-C3-S4-H13 71°	1.34
4	H11-O1-N2-C3 -104°; O1-N2-C3-S4 74°; N2-C3-S4-H13 -149°	1.58
5	H11-O1-N2-C3 121°; O1-N2-C3-S4 51°; N2-C3-S4-H13 155°	1.91